Distorted molecules, calculated positions (pm) and forces (nN, ±0.014). Atoms in the order of the SMILES, hydrogens last

O=C1NC(=O)[C@H](C2CC2)[C@@H]1c1ccco1:

Energy above the relaxed shape: 322 zJ

atom x y z Fx Fy Fz
O1 245.4 -197.4 -96.2 -1.523 -0.302 3.655
C2 170.6 -174.7 1.2 3.712 5.849 -9.270
N3 101.2 -258.9 68.8 -2.419 -11.001 4.621
C4 7.2 -208.8 160.9 -0.508 -0.191 1.695
O5 -54.0 -271.6 246.9 1.956 1.362 -2.946
C6 0.8 -61.6 128.1 -2.364 0.354 -3.242
C7 -133.7 -36.7 47.6 5.351 0.909 1.153
C8 -203.0 101.0 56.8 1.339 -0.185 -3.080
C9 -256.6 -26.9 117.0 -0.842 3.018 2.881
C10 126.4 -31.8 38.9 -0.552 -2.549 3.564
C11 112.2 67.4 -64.6 0.826 0.156 -8.321
C12 118.7 55.7 -211.8 -2.164 10.598 12.443
C13 98.3 197.7 -244.7 0.279 -4.403 -8.492
C14 86.7 274.8 -140.7 0.220 0.412 3.658
O15 99.2 197.7 -26.9 -0.347 -0.412 0.388
H16 121.8 -367.2 64.6 -0.888 4.901 0.041
H17 -1.1 -3.4 215.1 -0.105 1.286 2.196
H18 -126.1 -82.5 -46.7 -0.516 -0.745 -1.777
H19 -244.8 133.3 -44.3 0.890 -0.411 2.824
H20 -147.9 176.3 115.4 -1.079 -0.783 -0.444
H21 -257.6 -22.9 223.9 0.025 -0.791 0.693
H22 -343.3 -57.6 72.2 -3.131 -1.737 -1.315
H23 205.2 -1.2 105.6 0.683 0.673 0.828
H24 129.8 -27.8 -261.4 0.928 -6.072 -4.261
H25 89.2 228.4 -351.8 0.282 0.045 2.027
H26 73.7 380.6 -130.9 -0.053 0.022 0.481

C=C[C@H](S/C=C/OC(F)(F)F)C(=O)OC:

Energy above the relaxed shape: 406 zJ

atom x y z Fx Fy Fz
C1 278.7 173.7 -51.9 13.602 11.849 -0.805
C2 183.3 103.3 -35.1 -19.607 -13.942 0.433
C3 26.6 144.1 -59.1 3.225 -1.295 1.943
S4 -63.5 156.1 98.8 0.059 -2.981 -0.046
C5 -49.8 -18.6 146.2 3.480 3.561 5.931
C6 16.4 -38.9 267.3 -3.577 -0.153 -5.504
O7 22.2 -162.7 326.3 1.848 1.335 2.337
C8 -23.3 -270.1 271.7 -0.106 -6.704 -0.118
F9 10.4 -380.8 361.2 -1.797 4.513 -3.475
F10 35.2 -303.2 152.4 -1.383 0.861 2.186
F11 -157.6 -268.9 253.9 2.194 -0.497 0.276
C12 -50.4 57.5 -154.7 1.112 -2.694 -2.127
O13 -36.5 -65.5 -158.4 -1.370 4.100 -0.065
O14 -126.8 130.8 -244.7 5.399 1.702 6.102
C15 -199.5 61.8 -332.9 -1.864 -9.366 2.273
H16 375.6 129.9 -28.1 0.194 0.797 -0.637
H17 271.1 285.7 -67.3 0.419 -2.432 -0.070
H18 179.2 -10.7 -19.7 1.231 2.985 0.072
H19 27.3 243.2 -88.9 -0.258 3.181 -1.589
H20 -89.5 -98.9 92.6 -1.105 -1.158 -1.583
H21 61.3 36.6 327.6 0.298 0.367 0.341
H22 -139.8 -1.8 -399.2 -0.122 0.380 0.043
H23 -269.2 -10.8 -271.0 1.654 1.891 -2.437
H24 -254.6 129.7 -380.7 -3.523 3.699 -3.481

O=C(C[C@H]1CO1)C[C@@H](O)Cl:

Energy above the relaxed shape: 79 zJ

atom x y z Fx Fy Fz
O1 -171.8 -89.0 -111.6 -12.963 -2.083 -7.019
C2 -74.5 -73.6 -58.6 15.454 2.482 8.610
C3 -53.0 -97.4 94.2 -0.964 -0.032 -0.847
C4 -17.3 28.7 168.7 -0.088 -0.104 -0.333
C5 59.5 22.9 292.8 -0.012 0.006 -0.010
O6 121.5 63.1 170.4 0.034 0.022 0.003
C7 57.4 -25.7 -128.4 -1.276 -0.239 -0.603
C8 24.7 77.2 -235.4 0.441 0.001 0.093
O9 -62.7 33.0 -331.0 -0.128 -0.085 0.003
Cl10 -39.6 225.9 -149.6 -0.042 -0.006 -0.007
H11 -147.7 -137.4 130.0 -0.009 -0.075 0.360
H12 26.3 -170.6 111.2 -0.058 0.021 -0.276
H13 -82.8 113.5 152.7 0.003 0.039 0.034
H14 91.2 -73.5 330.4 0.005 -0.013 0.007
H15 48.6 101.7 366.1 -0.004 -0.002 0.017
H16 131.3 13.7 -59.1 -0.344 -0.090 0.249
H17 100.1 -113.3 -178.2 -0.021 0.007 -0.004
H18 114.4 112.7 -284.9 -0.043 0.076 -0.075
H19 -134.0 -13.2 -284.4 0.017 0.075 -0.199

C=CCC[C@H](C)OS(=O)(=O)O:

Energy above the relaxed shape: 791 zJ

atom x y z Fx Fy Fz
C1 -273.3 -1.0 279.9 -19.392 -0.025 -16.120
C2 -245.3 -1.0 143.8 3.855 -3.488 3.540
C3 -86.1 -31.9 99.0 -9.348 -0.914 -9.342
C4 -57.9 83.1 -9.2 -3.094 -2.363 2.139
C5 70.2 70.5 -67.6 9.983 -6.254 5.855
C6 125.6 172.9 -148.1 -9.108 6.109 -2.265
O7 75.4 -71.8 -138.0 -1.286 3.704 0.483
S8 206.7 -155.2 -135.2 -7.862 -1.746 -2.374
O9 183.5 -250.3 -235.0 -0.799 -3.416 -0.157
O10 317.0 -80.0 -148.5 8.682 6.743 0.220
O11 206.1 -205.9 9.5 -1.870 -5.323 2.455
H12 -200.5 12.0 330.1 13.997 2.204 12.301
H13 -393.6 19.0 301.5 5.878 -1.070 0.317
H14 -323.8 -14.6 68.8 0.768 0.503 0.150
H15 -96.3 -125.9 17.1 0.844 2.838 4.818
H16 -19.8 -44.1 179.7 1.402 0.075 1.123
H17 -87.2 168.1 45.6 1.430 2.949 0.620
H18 -117.7 93.9 -99.8 -2.114 -1.633 0.499
H19 153.6 51.7 18.5 -2.960 0.620 -2.481
H20 138.2 265.6 -89.8 -1.251 -0.312 0.153
H21 56.0 194.8 -237.4 1.359 -0.016 2.006
H22 214.0 167.4 -185.6 8.911 -2.606 -3.611
H23 151.0 -292.1 17.1 1.976 3.419 -0.332